**Calculated conformers (isolated molecules, atoms numbered as in the SMILES, hydrogens last, ±0.1 kcal/mol)**

OC[C@@H]1CCN[C@@]23S[C@@H](Cc4ccccc4)C[C@@H]2C[C@@H]3C1

{"conformer": "1", "shape": "H22-O1-C2-C3 -179°; O1-C2-C3-C4 -53°; S8-C9-C10-C11 -176°; C9-C10-C11-C12 -99°", "delta_e_kcal_per_mol": 0.00}
{"conformer": "2", "shape": "H22-O1-C2-C3 77°; O1-C2-C3-C4 -56°; S8-C9-C10-C11 -176°; C9-C10-C11-C12 75°", "delta_e_kcal_per_mol": 0.57}
{"conformer": "3", "shape": "H22-O1-C2-C3 73°; O1-C2-C3-C4 -55°; S8-C9-C10-C11 57°; C9-C10-C11-C12 -91°", "delta_e_kcal_per_mol": 0.97}
{"conformer": "4", "shape": "H22-O1-C2-C3 56°; O1-C2-C3-C4 64°; S8-C9-C10-C11 66°; C9-C10-C11-C12 92°", "delta_e_kcal_per_mol": 1.04}
{"conformer": "5", "shape": "H22-O1-C2-C3 -163°; O1-C2-C3-C4 -164°; S8-C9-C10-C11 68°; C9-C10-C11-C12 93°", "delta_e_kcal_per_mol": 1.41}

OC[C@@H]1CCN[C@@]23S[C@@H](Cc4ccccc4)C[C@H]2C[C@@H]3C1

{"conformer": "1", "shape": "H22-O1-C2-C3 177°; O1-C2-C3-C4 -64°; S8-C9-C10-C11 62°; C9-C10-C11-C12 89°", "delta_e_kcal_per_mol": 0.00}
{"conformer": "2", "shape": "H22-O1-C2-C3 -178°; O1-C2-C3-C4 -174°; S8-C9-C10-C11 62°; C9-C10-C11-C12 89°", "delta_e_kcal_per_mol": 0.17}
{"conformer": "3", "shape": "H22-O1-C2-C3 54°; O1-C2-C3-C4 58°; S8-C9-C10-C11 62°; C9-C10-C11-C12 89°", "delta_e_kcal_per_mol": 0.23}
{"conformer": "4", "shape": "H22-O1-C2-C3 65°; O1-C2-C3-C4 -177°; S8-C9-C10-C11 62°; C9-C10-C11-C12 89°", "delta_e_kcal_per_mol": 0.39}
{"conformer": "5", "shape": "H22-O1-C2-C3 178°; O1-C2-C3-C4 -63°; S8-C9-C10-C11 -175°; C9-C10-C11-C12 78°", "delta_e_kcal_per_mol": 1.38}

N#C[C@@H](CC(N)=O)B(O)O

{"conformer": "1", "shape": "C2-C3-C4-C5 57°; C3-C4-C5-N6 -109°; C4-C5-N6-H14 14°; C2-C3-B8-O9 79°; C3-B8-O9-H16 -178°; hydrogen bond O10-H···O7 1.73 Å", "delta_e_kcal_per_mol": 0.00}
{"conformer": "2", "shape": "C2-C3-C4-C5 72°; C3-C4-C5-N6 -161°; C4-C5-N6-H14 9°; C2-C3-B8-O9 -178°; C3-B8-O9-H16 -179°", "delta_e_kcal_per_mol": 0.86}
{"conformer": "3", "shape": "C2-C3-C4-C5 -71°; C3-C4-C5-N6 152°; C4-C5-N6-H14 -11°; C2-C3-B8-O9 -170°; C3-B8-O9-H16 -178°", "delta_e_kcal_per_mol": 3.21}
{"conformer": "4", "shape": "C2-C3-C4-C5 65°; C3-C4-C5-N6 -99°; C4-C5-N6-H14 13°; C2-C3-B8-O9 -121°; C3-B8-O9-H16 15°; hydrogen bond O9-H···O7 1.79 Å", "delta_e_kcal_per_mol": 3.55}

CN(C)CC(=O)NCOc1ccccc1

{"conformer": "1", "shape": "C1-N2-C4-C5 -162°; N2-C4-C5-O6 -157°; C4-C5-N7-C8 -175°; C5-N7-C8-O9 118°; N7-C8-O9-C10 -68°", "delta_e_kcal_per_mol": 0.00}
{"conformer": "2", "shape": "C1-N2-C4-C5 160°; N2-C4-C5-O6 156°; C4-C5-N7-C8 -176°; C5-N7-C8-O9 120°; N7-C8-O9-C10 -73°", "delta_e_kcal_per_mol": 1.03}
{"conformer": "3", "shape": "C1-N2-C4-C5 164°; N2-C4-C5-O6 153°; C4-C5-N7-C8 168°; C5-N7-C8-O9 -87°; N7-C8-O9-C10 178°", "delta_e_kcal_per_mol": 2.51}
{"conformer": "4", "shape": "C1-N2-C4-C5 160°; N2-C4-C5-O6 158°; C4-C5-N7-C8 -171°; C5-N7-C8-O9 89°; N7-C8-O9-C10 71°", "delta_e_kcal_per_mol": 2.72}